Calculated geometry of CC[C@H](C)c1ccc(N)cc1, C10H15N (gas phase, Å, at the energy minimum)

26
CC[C@H](C)c1ccc(N)cc1
H -1.759 -1.639 -0.050
H 0.905 0.561 -3.311
H -0.417 2.479 -3.944
C -0.184 1.884 -2.019
H -1.096 -0.780 2.215
H 1.279 -1.812 0.626
H -2.298 -2.732 1.225
H -0.683 1.352 1.290
H 1.896 -1.108 2.924
C -0.622 2.087 -0.709
C 0.405 0.008 0.012
C 1.627 -0.370 2.167
H -1.186 2.979 -0.468
H -0.228 -2.267 2.529
C 0.835 -0.184 -1.298
N -0.420 2.847 -3.007
H 1.405 -1.072 -1.543
C -0.531 -1.583 1.732
C -0.329 1.163 0.284
H 2.543 0.027 1.729
C 0.730 -0.991 1.098
H -0.878 -3.131 0.261
C -1.420 -2.313 0.737
H -1.242 3.405 -2.845
H 1.114 0.452 2.668
C 0.551 0.735 -2.303

Rotational constants (GHz): 2.160, 0.624, 0.597